# Conformers, calculated (gas phase, atoms numbered as in the SMILES, hydrogens last, ±0.004 eV)

## FC(F)c1nccc([SiH3])n1

conformer,shape,ΔE (eV)
1,F1-C2-C4-N5 -58°,0.000
2,F1-C2-C4-N5 -121°,0.002

## C#Cc1ccc(CCO)c(Br)c1[N+](=O)[O-]

conformer,shape,ΔE (eV)
1,C5-C6-C7-C8 -93°; C6-C7-C8-O9 63°; C7-C8-O9-H23 -73°; C10-C12-N13-O14 90°,0.000
2,C5-C6-C7-C8 -92°; C6-C7-C8-O9 66°; C7-C8-O9-H23 -173°; C10-C12-N13-O14 -91°,0.007
3,C5-C6-C7-C8 95°; C6-C7-C8-O9 -179°; C7-C8-O9-H23 -177°; C10-C12-N13-O14 -91°,0.034
4,C5-C6-C7-C8 94°; C6-C7-C8-O9 -63°; C7-C8-O9-H23 -76°; C10-C12-N13-O14 -89°,0.051
5,C5-C6-C7-C8 4°; C6-C7-C8-O9 -65°; C7-C8-O9-H23 -63°; C10-C12-N13-O14 -91°,0.058

## O=C(NCBr)c1cccc(O)c1

conformer,shape,ΔE (eV)
1,O1-C2-N3-C4 -9°; C2-N3-C4-Br5 -89°; O1-C2-C6-C7 173°; C9-C10-O11-H19 -179°,0.000
2,O1-C2-N3-C4 11°; C2-N3-C4-Br5 92°; O1-C2-C6-C7 25°; C9-C10-O11-H19 -1°,0.027
3,O1-C2-N3-C4 12°; C2-N3-C4-Br5 92°; O1-C2-C6-C7 -153°; C9-C10-O11-H19 0°,0.030
4,O1-C2-N3-C4 -12°; C2-N3-C4-Br5 -93°; O1-C2-C6-C7 -30°; C9-C10-O11-H19 178°,0.044
5,O1-C2-N3-C4 -168°; C2-N3-C4-Br5 -107°; O1-C2-C6-C7 43°; C9-C10-O11-H19 179°,0.150

## C#Cc1cc(O)cc(C#N)c1

conformer,shape,ΔE (eV)
1,C4-C5-O6-H14 -179°,0.000
2,C4-C5-O6-H14 0°,0.000